Reaction energies (computed, gas phase, 298.15 K, ±4 kJ/mol)

reaction: type, heat of reaction (kJ/mol)
- CC(C)(C)CC(=O)c1cccc(Cl)c1 + O[N+](=O)[O-] = CC(C)(C)CC(=O)c1ccc([N+](=O)[O-])c(Cl)c1 + O: nitration of the aromatic ring with nitric acid, -94
- CC(C)(C)CC(=O)c1cccc(Cl)c1 + C = CC(=O)c1cccc(Cl)c1 + CC(C)(C)C: exchange of groups with methane, 4
- CC(C)(C)CC(=O)c1cccc(Cl)c1 + ClCl = CC(C)(C)CC(=O)c1cccc(Cl)c1Cl + Cl: chlorination of the aromatic ring, -97
- CC(C)(C)CC(=O)c1cccc(Cl)c1 + CO = COC(O)(CC(C)(C)C)c1cccc(Cl)c1: addition of methanol to the carbonyl group, -24
- CC(C)(C)CC(=O)c1cccc(O)c1 + C = CC(=O)c1cccc(O)c1 + CC(C)(C)C: exchange of groups with methane, 4
- CC(C)(C)CC(=O)c1cccc(O)c1 + ClCl = CC(C)(CCl)CC(=O)c1cccc(O)c1 + Cl: chlorination of a saturated carbon, -122
- CC(C)(C)CC(=O)c1cccc(O)c1 + ClCl = CC(C)(C)C(Cl)C(=O)c1cccc(O)c1 + Cl: chlorination of a saturated carbon, -112
- CC(C)(C)CC(=O)c1cccc(O)c1 + C = CC(C)(C)CC=O + Cc1cccc(O)c1: exchange of groups with methane, 43
- CC(C)(C)CC(=O)c1cccc(S(C)(=O)=O)c1 + ClCl = CC(C)(C)CC(=O)c1cccc(S(C)(=O)=O)c1Cl + Cl: chlorination of the aromatic ring, -90
- CC(C)(C)CC(=O)c1cccc(S(C)(=O)=O)c1 + O[N+](=O)[O-] = CC(C)(C)CC(=O)c1cccc(S(C)(=O)=O)c1[N+](=O)[O-] + O: nitration of the aromatic ring with nitric acid, -79
- CC(C)(C)CC(=O)c1cccc(S(C)(=O)=O)c1 + O = CC(C)(C)CC(O)(O)c1cccc(S(C)(=O)=O)c1: hydration of the carbonyl group, -7
- CC(C)(C)CC(=O)c1cccc(S(C)(=O)=O)c1 + ClCl = CC(C)(C)CC(=O)c1cc(S(C)(=O)=O)ccc1Cl + Cl: chlorination of the aromatic ring, -104
- CC(C)(C)CC(=O)c1cccc(S)c1 + ClCl = CC(C)(C)C(Cl)C(=O)c1cccc(S)c1 + Cl: chlorination of a saturated carbon, -112
- CC(C)(C)CC(=O)c1cccc(S)c1 + C = CC(C)C + CCC(=O)c1cccc(S)c1: exchange of groups with methane, 15
- CC(C)(C)CC(=O)c1cccc(S)c1 + C = CC(C)(C)CC=O + Cc1cccc(S)c1: exchange of groups with methane, 41
- CC(C)(C)CC(=O)c1cccc(S)c1 + [H][H] = CC(C)(C)CC(O)c1cccc(S)c1: hydrogenation of the C=O bond, -50
- CC(C)(C)CC(=O)c1cccc([N+](=O)[O-])c1 + NO = CC(C)(C)CC(=NO)c1cccc([N+](=O)[O-])c1 + O: oxime formation, -47
- CC(C)(C)CC(=O)c1cccc([N+](=O)[O-])c1 + ClCl = CC(C)(C)CC(=O)c1ccc(Cl)c([N+](=O)[O-])c1 + Cl: chlorination of the aromatic ring, -93
- CC(C)(C)CC(=O)c1cccc([N+](=O)[O-])c1 + O[N+](=O)[O-] = CC(C)(C)CC(=O)c1cccc([N+](=O)[O-])c1[N+](=O)[O-] + O: nitration of the aromatic ring with nitric acid, -65
- CC(C)(C)CC(=O)c1cccc([N+](=O)[O-])c1 + ClCl = CC(C)(CCl)CC(=O)c1cccc([N+](=O)[O-])c1 + Cl: chlorination of a saturated carbon, -122
- CC(C)(C)c1cccc(C(=O)CBr)c1 + N = CC(C)(C)c1cccc(C(=O)CN)c1 + Br: exchange of bromine for amino, 9
- CC(C)(C)c1cccc(C(=O)CBr)c1 + Cl = CC(C)(C)c1cccc(C(=O)CCl)c1 + Br: exchange of bromine for chlorine, 12
- CC(C)(C)c1cccc(C(=O)CBr)c1 + ClCl = CC(C)(C)c1cc(Cl)cc(C(=O)CBr)c1 + Cl: chlorination of the aromatic ring, -122
- CC(C)(C)c1cccc(C(=O)CBr)c1 + O[N+](=O)[O-] = CC(C)(C)c1ccc([N+](=O)[O-])c(C(=O)CBr)c1 + O: nitration of the aromatic ring with nitric acid, -109